# Geometry of OCCc1cncc2ccc(C#CCOc3nnno3)cc12, C15H12N4O3 (calculated, gas phase, Å, at the energy minimum)

Rotational constants (GHz): 0.458, 0.137, 0.114

34
OCCc1cncc2ccc(C#CCOc3nnno3)cc12 C15H12N4O3
O 3.67 2.28 -0.58
C 2.76 1.34 -1.13
C 1.44 1.99 -1.53
C 0.70 2.55 -0.35
C 0.78 3.90 -0.06
N 0.20 4.51 1.01
C -0.49 3.75 1.83
C -0.65 2.35 1.66
C -1.40 1.58 2.58
C -1.55 0.23 2.39
C -0.94 -0.40 1.28
C -1.09 -1.81 1.08
C -1.20 -3.00 0.89
C -1.32 -4.42 0.61
O -2.05 -4.66 -0.62
C -1.38 -4.38 -1.71
N -0.14 -4.00 -1.83
N 0.01 -3.88 -3.18
N -1.03 -4.15 -3.82
O -2.03 -4.51 -2.85
C -0.20 0.33 0.38
C -0.04 1.73 0.55
H 3.26 2.66 0.20
H 2.58 0.52 -0.43
H 3.25 0.93 -2.01
H 0.82 1.25 -2.05
H 1.65 2.79 -2.23
H 1.33 4.55 -0.73
H -0.95 4.23 2.68
H -1.87 2.07 3.42
H -2.13 -0.37 3.09
H -0.34 -4.88 0.53
H -1.91 -4.92 1.37
H 0.25 -0.17 -0.46